Conformers, computed (gas phase, atoms numbered as in the SMILES, hydrogens last, ±0.1 kcal/mol):

C[Si](C)(C)[C@H](O)C(=O)CO:

| conformer | shape | ΔE (kcal/mol) |
| --- | --- | --- |
| 1 | C1-Si2-C5-O6 63°; Si2-C5-O6-H21 -112°; Si2-C5-C7-O8 100°; C5-C7-C9-O10 168°; C7-C9-O10-H24 14°; hydrogen bond O6-H···O8 2.05 Å; hydrogen bond O10-H···O8 2.05 Å | 0.00 |
| 2 | C1-Si2-C5-O6 -173°; Si2-C5-O6-H21 163°; Si2-C5-C7-O8 -72°; C5-C7-C9-O10 -174°; C7-C9-O10-H24 -4°; hydrogen bond O10-H···O8 2.00 Å | 1.72 |
| 3 | C1-Si2-C5-O6 -48°; Si2-C5-O6-H21 47°; Si2-C5-C7-O8 -69°; C5-C7-C9-O10 -176°; C7-C9-O10-H24 -3°; hydrogen bond O10-H···O8 2.01 Å | 1.89 |
| 4 | C1-Si2-C5-O6 -176°; Si2-C5-O6-H21 -114°; Si2-C5-C7-O8 104°; C5-C7-C9-O10 -21°; C7-C9-O10-H24 173°; hydrogen bond O6-H···O8 2.00 Å | 2.51 |

N#Cc1ccc([C@H](O)C(=O)CO)cc1:

| conformer | shape | ΔE (kcal/mol) |
| --- | --- | --- |
| 1 | C5-C6-C7-O8 38°; C6-C7-O8-H18 -131°; C6-C7-C9-O10 128°; C7-C9-C11-O12 -174°; C9-C11-O12-H21 -6°; hydrogen bond O8-H···O10 2.00 Å; hydrogen bond O12-H···O10 2.06 Å | 0.00 |
| 2 | C5-C6-C7-O8 -122°; C6-C7-O8-H18 -119°; C6-C7-C9-O10 116°; C7-C9-C11-O12 -13°; C9-C11-O12-H21 82°; hydrogen bond O8-H···O10 1.97 Å | 1.89 |
| 3 | C5-C6-C7-O8 -158°; C6-C7-O8-H18 62°; C6-C7-C9-O10 -74°; C7-C9-C11-O12 -176°; C9-C11-O12-H21 -1°; hydrogen bond O12-H···O10 2.04 Å | 1.91 |
| 4 | C5-C6-C7-O8 -150°; C6-C7-O8-H18 -116°; C6-C7-C9-O10 115°; C7-C9-C11-O12 -37°; C9-C11-O12-H21 -81°; hydrogen bond O8-H···O10 1.98 Å | 2.01 |

NC(=O)[C@H](O)C(=O)CO:

| conformer | shape | ΔE (kcal/mol) |
| --- | --- | --- |
| 1 | H10-N1-C2-O3 2°; N1-C2-C4-O5 2°; C2-C4-O5-H13 -118°; C2-C4-C6-O7 117°; C4-C6-C8-O9 -20°; hydrogen bond O5-H···O7 1.94 Å; hydrogen bond O9-H···O3 1.86 Å | 0.00 |
| 2 | H10-N1-C2-O3 7°; N1-C2-C4-O5 178°; C2-C4-O5-H13 5°; C2-C4-C6-O7 -62°; C4-C6-C8-O9 -180°; hydrogen bond N1-H···O7 2.16 Å; hydrogen bond O5-H···O3 1.94 Å; hydrogen bond O9-H···O7 2.05 Å | 2.22 |
| 3 | H10-N1-C2-O3 4°; N1-C2-C4-O5 6°; C2-C4-O5-H13 -123°; C2-C4-C6-O7 123°; C4-C6-C8-O9 -177°; hydrogen bond O5-H···O7 1.96 Å; hydrogen bond O9-H···O7 2.06 Å | 2.71 |

16
NC(=O)[C@H](O)C(=O)CO conformer 1, 0.00 kcal/mol
N -1.95 1.39 0.29
C -0.92 0.84 -0.37
O -0.26 1.43 -1.22
C -0.62 -0.60 0.03
O -1.52 -1.08 0.99
C 0.81 -0.70 0.59
O 0.95 -1.04 1.74
C 1.98 -0.36 -0.31
O 1.69 -0.43 -1.68
H -2.23 2.33 0.06
H -2.46 0.83 0.94
H -0.66 -1.20 -0.88
H -0.98 -1.29 1.77
H 2.77 -1.08 -0.09
H 2.34 0.63 -0.00
H 1.08 0.31 -1.86

16
NC(=O)[C@H](O)C(=O)CO conformer 2, 2.22 kcal/mol
N 0.25 -1.20 -2.04
C -0.74 -1.08 -1.14
O -1.93 -1.17 -1.38
C -0.30 -0.86 0.32
O -1.44 -0.70 1.12
C 0.64 0.33 0.44
O 1.72 0.32 -0.12
C 0.20 1.50 1.27
O 1.18 2.50 1.28
H -0.01 -1.28 -3.01
H 1.18 -0.93 -1.79
H 0.27 -1.74 0.62
H -2.18 -0.85 0.52
H -0.01 1.14 2.28
H -0.74 1.87 0.87
H 1.91 2.18 0.75

16
NC(=O)[C@H](O)C(=O)CO conformer 3, 2.71 kcal/mol
N 1.09 1.72 -1.52
C 0.74 1.30 -0.29
O 0.33 2.02 0.60
C 0.91 -0.20 -0.07
O 1.52 -0.84 -1.15
C -0.44 -0.85 0.21
O -0.81 -1.76 -0.51
C -1.27 -0.42 1.39
O -2.44 -1.19 1.49
H 1.06 2.70 -1.72
H 1.49 1.06 -2.16
H 1.52 -0.30 0.83
H 0.90 -1.53 -1.44
H -1.50 0.64 1.28
H -0.66 -0.52 2.29
H -2.42 -1.83 0.78

N[C@H](O)C(=O)CO:

| conformer | shape | ΔE (kcal/mol) |
| --- | --- | --- |
| 1 | H8-N1-C2-O3 52°; N1-C2-O3-H11 -117°; N1-C2-C4-O5 122°; C2-C4-C6-O7 -11°; C4-C6-O7-H14 54°; hydrogen bond O3-H···O5 2.00 Å; hydrogen bond O7-H···N1 2.09 Å | 0.00 |
| 2 | H8-N1-C2-O3 51°; N1-C2-O3-H11 -133°; N1-C2-C4-O5 136°; C2-C4-C6-O7 -171°; C4-C6-O7-H14 -7°; hydrogen bond O3-H···O5 2.03 Å; hydrogen bond O7-H···O5 2.07 Å | 0.31 |
| 3 | H8-N1-C2-O3 150°; N1-C2-O3-H11 -29°; N1-C2-C4-O5 -29°; C2-C4-C6-O7 172°; C4-C6-O7-H14 6°; hydrogen bond O7-H···O5 2.05 Å | 2.04 |
| 4 | H8-N1-C2-O3 -155°; N1-C2-O3-H11 40°; N1-C2-C4-O5 -15°; C2-C4-C6-O7 175°; C4-C6-O7-H14 5°; hydrogen bond O7-H···O5 2.05 Å | 2.56 |

14
N[C@H](O)C(=O)CO conformer 1, 0.00 kcal/mol
N 0.36 -1.49 0.02
C 0.84 -0.20 0.48
O 1.35 -0.19 1.77
C -0.33 0.78 0.38
O -0.70 1.37 1.36
C -1.03 0.94 -0.96
O -0.37 0.32 -2.03
H -0.29 -1.87 0.70
H 1.14 -2.14 -0.02
H 1.61 0.12 -0.23
H 0.78 0.39 2.29
H -2.05 0.56 -0.82
H -1.10 2.00 -1.17
H -0.22 -0.59 -1.77

14
N[C@H](O)C(=O)CO conformer 2, 0.31 kcal/mol
N 0.15 1.76 -0.28
C 0.38 0.50 -0.92
O -0.16 0.40 -2.21
C -0.16 -0.63 -0.04
O -0.80 -1.53 -0.54
C 0.13 -0.61 1.43
O -0.27 -1.80 2.05
H -0.83 2.00 -0.33
H 0.65 2.49 -0.76
H 1.47 0.36 -0.96
H -0.63 -0.44 -2.25
H 1.20 -0.44 1.57
H -0.38 0.26 1.86
H -0.75 -2.31 1.38

14
N[C@H](O)C(=O)CO conformer 3, 2.04 kcal/mol
N 1.87 -0.65 0.68
C 1.01 0.06 -0.22
O 1.12 1.46 -0.03
C -0.43 -0.41 -0.02
O -0.68 -1.53 0.35
C -1.53 0.56 -0.35
O -2.78 -0.06 -0.30
H 1.47 -1.55 0.91
H 2.79 -0.78 0.30
H 1.24 -0.10 -1.28
H 1.35 1.57 0.90
H -1.35 0.98 -1.35
H -1.47 1.40 0.35
H -2.63 -0.95 0.04

14
N[C@H](O)C(=O)CO conformer 4, 2.56 kcal/mol
N 1.43 -1.47 -0.68
C 0.63 -0.75 0.26
O -0.43 -1.55 0.75
C -0.04 0.51 -0.29
O 0.31 1.00 -1.34
C -1.14 1.14 0.52
O -1.57 2.34 -0.06
H 2.36 -1.10 -0.73
H 1.03 -1.41 -1.61
H 1.28 -0.43 1.08
H -0.06 -2.43 0.87
H -0.77 1.31 1.53
H -1.95 0.42 0.60
H -1.09 2.42 -0.89